**Geometry, calculated (gas phase, Å, at the energy minimum)**

49
C14H29N5O
H -1.471 -1.010 -0.251
H 0.984 4.634 -2.303
H -0.582 -3.821 4.754
H 1.970 1.504 -0.924
H 0.627 -0.879 2.488
H 1.160 0.803 -3.779
H -2.726 -2.593 5.300
N -0.196 -1.462 2.566
O 0.741 0.875 0.935
C 2.020 3.441 -3.590
C -0.878 -3.883 2.624
H 1.233 3.296 -4.352
H -1.349 0.202 2.389
C 0.115 -2.821 2.141
H -3.948 -2.590 3.200
C 2.905 4.597 -4.012
C -3.136 -1.872 3.346
C 1.223 1.379 -1.705
C 2.804 2.141 -3.482
H 3.697 4.744 -3.278
H -1.720 -3.960 1.939
C 0.490 2.709 -1.857
C -1.411 -3.716 4.048
N -1.008 -0.496 0.478
H -0.175 -0.763 -2.813
H 3.242 1.897 -4.452
C -1.270 -0.766 1.892
C 0.051 0.271 0.122
H -0.370 -4.848 2.561
H -3.343 -0.832 1.484
N 1.434 3.729 -2.286
H -1.149 0.532 -2.562
N -0.639 -0.215 -2.102
H -0.339 2.585 -2.577
H -2.078 -4.562 4.238
H -3.600 -0.985 3.785
H 2.486 0.082 -2.868
H 3.622 2.293 -2.774
H -1.427 -1.642 4.613
H 0.223 -2.909 1.050
H -2.550 -2.369 1.313
C -2.610 -1.490 1.955
H 1.092 -3.047 2.569
H 3.358 4.401 -4.983
C -2.153 -2.416 4.386
H 2.334 5.523 -4.087
C 1.911 0.999 -3.007
N 0.336 0.317 -1.238
H 0.068 2.994 -0.894
SMILES: C[C@H]1CC[C@H](N(N)C(=O)N[C@H]2CCCCCCN2)CN1